Calculated positions (Å), relaxed positions (Å), forces (eV/Å, ±0.009) and work on the way back, half of force times distance (eV), a distorted molecule. Atoms in the order of the SMILES, hydrogens last

**O=C[C@@H]1CC[C@H](CF)CC1**

{"atoms": ["O", "C", "C", "C", "C", "C", "C", "F", "C", "C", "H", "H", "H", "H", "H", "H", "H", "H", "H", "H", "H", "H", "H"],
 "positions": [[2.368, 1.666, -0.179], [1.968, 0.999, -1.073], [0.58, 0.908, -1.405], [-0.418, 1.602, -0.359], [-0.393, 0.862, 0.955], [-0.874, -0.629, 0.802], [-0.855, -1.324, 2.056], [-1.274, -2.534, 1.937], [0.076, -1.297, -0.23], [0.168, -0.512, -1.546], [2.624, 0.462, -1.787], [0.353, 1.415, -2.35], [-0.018, 2.65, -0.248], [-1.393, 1.635, -0.671], [0.646, 0.852, 1.408], [-1.122, 1.338, 1.653], [-1.838, -0.599, 0.334], [0.174, -1.301, 2.54], [-1.498, -0.847, 2.8], [1.169, -1.327, 0.171], [-0.225, -2.292, -0.401], [0.75, -1.06, -2.317], [-0.924, -0.617, -2.026]],
 "relaxed_positions": [[2.441, 1.676, -0.208], [1.954, 1.038, -1.108], [0.478, 0.927, -1.4], [-0.386, 1.615, -0.348], [-0.41, 0.846, 0.969], [-0.823, -0.61, 0.762], [-0.829, -1.336, 2.085], [-1.281, -2.641, 1.919], [0.104, -1.286, -0.244], [0.097, -0.547, -1.577], [2.604, 0.48, -1.809], [0.35, 1.428, -2.368], [-0.02, 2.627, -0.179], [-1.404, 1.693, -0.738], [0.584, 0.878, 1.422], [-1.096, 1.334, 1.665], [-1.844, -0.634, 0.364], [0.175, -1.389, 2.507], [-1.494, -0.85, 2.8], [1.119, -1.296, 0.169], [-0.193, -2.325, -0.385], [0.777, -1.028, -2.284], [-0.902, -0.599, -2.015]],
 "forces": [[1.449, 0.891, 1.571], [0.736, 0.047, -1.214], [-4.459, 0.78, 0.225], [4.523, 0.561, 0.43], [-0.107, -0.832, 1.486], [2.376, 2.271, -2.863], [1.737, 3.045, 3.395], [-1.218, -4.607, -0.504], [2.237, 1.47, 0.697], [-3.126, -2.444, -1.806], [0.308, -0.092, 0.269], [0.578, -0.072, -0.121], [-0.625, -0.958, 0.143], [-2.274, 0.057, -1.405], [-1.268, 0.178, -0.393], [0.755, -0.08, -0.233], [-0.873, -0.161, -0.009], [-0.843, -0.114, -0.76], [-0.091, 0.411, -0.016], [-1.751, -0.093, -0.127], [-0.256, -1.194, -0.326], [0.148, 0.234, 0.645], [2.045, 0.704, 0.912]],
 "work": [[0.035], [0.017], [0.235], [0.078], [0.018], [0.139], [0.054], [0.255], [0.035], [0.182], [-0.007], [0.0], [0.017], [0.061], [0.039], [0.009], [0.005], [0.017], [-0.001], [0.042], [0.013], [0.016], [0.034]]}

Sum of the work: 1.293 eV. Energy above the relaxed shape: 1.282 eV